Enthalpies of homolysis, calculated (isolated molecules, 298.15 K, machine-learned potential, ±0.4 kcal/mol)

NCC1CCSC1:

bond: radicals formed | enthalpy of homolysis (kcal/mol)
- N-H: [NH]CC1CCSC1 + hydrogen atom, [H] | 99.1
- C-H: NCC1[CH]CSC1 + hydrogen atom, [H] | 98.6
- C-H: NC[C]1CCSC1 + hydrogen atom, [H] | 96.9
- C-H: N[CH]C1CCSC1 + hydrogen atom, [H] | 91.7
- C-H: NCC1[CH]SCC1 + hydrogen atom, [H] | 91.0
- C-H: NCC1C[CH]SC1 + hydrogen atom, [H] | 91.0
- C-N: amino radical, [NH2] + [CH2]C1CCSC1 | 85.5
- C-C: [CH2]N + [CH]1CCSC1 | 80.5

OCCCC(Br)CO:

- O-H: [O]CC(Br)CCCO + hydrogen atom, [H] | 106.8
- O-H: [O]CCCC(Br)CO + hydrogen atom, [H] | 105.5
- C-H: OC[CH]CC(Br)CO + hydrogen atom, [H] | 98.7
- C-H: OCCC[C](Br)CO + hydrogen atom, [H] | 97.9
- C-H: OCC[CH]C(Br)CO + hydrogen atom, [H] | 95.7
- C-H: O[CH]CCC(Br)CO + hydrogen atom, [H] | 95.2
- C-O: hydroxyl radical, [OH] + [CH2]CCC(Br)CO | 94.7
- C-H: O[CH]C(Br)CCCO + hydrogen atom, [H] | 93.8
- C-O: [CH2]C(Br)CCCO + hydroxyl radical, [OH] | 93.5
- C-C: [CH2]CCO + OC[CH]Br | 91.7
- C-C: [CH2]CO + [CH2]C(Br)CO | 88.0
- C-C: OCCC[CH]Br + [CH2]O | 87.5
- C-C: [CH2]O + [CH2]CC(Br)CO | 87.4
- C-Br: OC[CH]CCCO + bromine atom, [Br] | 71.9

CC(C)(C)CP:

- C-H: [CH2]C(C)(C)CP + hydrogen atom, [H] | 102.2
- C-H: CC(C)(C)[CH]P + hydrogen atom, [H] | 96.1
- C-C: methyl radical, [CH3] + C[C](C)CP | 84.5
- C-C: tert-butyl radical, C[C](C)C + [CH2]P | 81.9
- P-H: CC(C)(C)C[PH] + hydrogen atom, [H] | 80.8
- C-P: [CH2]C(C)(C)C + [PH2] | 70.5

O=C1C=CCC(Cl)C1:

- C-H: O=C1[C]=CCC(Cl)C1 + hydrogen atom, [H] | 113.5
- C-H: O=C1C=[C]CC(Cl)C1 + hydrogen atom, [H] | 108.9
- C-H: O=C1C=CC[C](Cl)C1 + hydrogen atom, [H] | 96.1
- C-H: O=C1[CH]C(Cl)CC=C1 + hydrogen atom, [H] | 94.1
- C-H: O=C1C=C[CH]C(Cl)C1 + hydrogen atom, [H] | 84.1
- C-Cl: O=C1C=CC[CH]C1 + chlorine atom, [Cl] | 84.0